Calculated positions (Å), relaxed molecules. Atoms in no particular order

atom x y z
H1 -2.388 1.392 -0.912
H2 2.993 -1.850 1.424
H3 4.106 -1.678 -0.042
H4 -1.450 -0.103 1.600
H5 1.655 -0.718 -2.305
C6 0.911 -0.568 0.431
H7 3.383 -0.539 -1.983
F8 -3.956 2.480 0.969
F9 -4.727 0.647 0.152
H10 2.272 0.795 -1.657
C11 2.187 -0.806 -0.228
C12 3.149 -1.482 0.419
F13 -3.681 0.628 2.037
C14 -0.127 0.101 -0.108
H15 0.805 -0.967 1.435
C16 2.388 -0.289 -1.622
C17 -2.412 0.966 0.082
C18 -3.687 1.174 0.818
C19 -1.371 0.305 0.599
H20 -0.050 0.512 -1.107

SMILES: C=C(C)/C=C/C=C/C(F)(F)F

atom x y z
H1 -4.519 0.794 -0.869
H2 -1.881 -0.183 1.007
O3 -0.275 -0.779 -1.778
C4 1.254 -1.461 0.800
C5 4.082 -0.199 3.006
H6 -3.107 1.817 -0.320
H7 4.892 -0.402 2.306
H8 -3.646 0.924 -3.236
H9 4.230 0.798 3.418
H10 0.653 -0.942 -3.556
H11 0.120 0.709 -3.171
H12 -2.257 1.953 -2.639
C13 -2.529 0.062 -1.527
H14 1.084 -2.248 0.078
H15 -1.065 -0.512 -3.685
H16 -1.399 -1.707 0.256
C17 1.713 0.575 2.623
H18 3.281 -2.034 1.170
C19 2.744 -0.313 2.333
H20 -2.929 -0.922 -1.731
C21 0.218 -0.571 1.092
C22 -2.975 1.177 -2.428
C23 0.467 0.448 2.012
H24 0.160 1.312 -0.379
C25 -3.494 1.094 -1.022
C26 -0.145 -0.346 -3.122
C27 -1.114 -0.665 0.402
H28 4.168 -0.914 3.825
O29 -0.653 1.334 -0.895
H30 1.879 1.373 3.335
C31 -1.125 0.012 -0.974
C32 2.493 -1.334 1.412
H33 -0.324 1.145 2.258

SMILES: CO[C@](O)(Cc1ccc(C)cc1)C1CC1

atom x y z
H1 -2.670 1.686 -0.045
H2 2.444 -2.813 0.788
C3 -0.901 0.594 -0.370
C4 0.905 -2.019 -0.501
C5 -0.789 -1.165 -2.151
C6 2.551 -2.821 -2.604
H7 0.250 -1.751 0.315
C8 0.497 -1.788 -1.820
H9 1.019 -2.063 -3.885
H10 -2.650 5.387 4.865
H11 -0.141 2.153 1.703
C12 -1.928 3.223 2.005
S13 -1.334 4.274 3.257
C14 -1.163 2.309 1.378
C15 -1.407 -0.162 -1.492
H16 3.204 -3.146 -3.398
C17 2.121 -2.624 -0.223
H18 -3.291 3.760 4.571
N19 4.214 -3.653 -0.997
H20 -2.377 0.147 -1.865
H21 0.123 0.437 -0.056
C22 -1.645 1.520 0.273
C23 1.331 -2.217 -2.861
C24 2.928 -3.009 -1.283
C25 -2.881 4.649 4.101
O26 4.528 -3.799 0.176
O27 4.896 -4.004 -1.949
H28 -2.957 3.378 1.700
H29 -3.600 5.075 3.405
H30 -1.273 -1.552 -3.039

SMILES: CS/C=C/C=C/C=C\c1ccc([N+](=O)[O-])cc1

atom x y z
C1 -1.995 -0.191 -0.900
C2 -0.004 0.101 -2.421
C3 1.274 0.618 2.232
C4 -2.814 -1.162 -0.502
O5 1.237 0.623 -2.269
C6 0.344 0.438 -0.097
H7 2.199 1.468 -0.667
C8 0.486 -0.216 1.261
C9 1.639 0.567 -0.890
O10 1.351 0.029 3.441
H11 -2.387 0.798 -1.105
H12 -0.089 1.433 0.023
H13 -2.447 -2.161 -0.306
H14 0.977 -1.189 1.178
H15 -0.496 -0.407 1.699
O16 1.787 1.678 1.987
H17 -3.872 -0.988 -0.377
H18 1.871 0.619 3.999
C19 -0.524 -0.365 -1.067
H20 -0.268 -1.427 -0.989
O21 -0.554 0.042 -3.480
H22 2.281 -0.307 -0.750

SMILES: C=C[C@H]1C(=O)OC[C@@H]1CC(=O)O

atom x y z
H1 1.597 1.010 2.136
H2 -1.461 -1.638 3.491
C3 1.053 0.369 2.830
Si4 0.407 -1.130 1.934
N5 -0.036 0.249 -0.389
H6 2.490 -2.468 1.944
H7 -1.542 2.068 -3.913
H8 2.362 -1.472 0.488
H9 2.654 2.890 -3.282
C10 1.624 2.585 -3.276
C11 -2.677 -0.275 -0.759
H12 -0.024 -2.571 3.892
O13 1.246 1.810 -2.231
C14 -2.033 -0.805 0.354
H15 1.429 -2.963 0.621
C16 -0.628 -2.197 3.063
H17 -1.032 -3.062 2.536
H18 -2.570 -1.416 1.065
N19 -2.051 0.480 -1.654
C20 -0.533 2.128 -3.546
H21 -3.727 -0.463 -0.942
C22 1.803 -2.103 1.178
C23 -0.681 -0.519 0.515
C24 0.580 2.814 -4.113
H25 0.240 0.953 3.261
C26 -0.748 0.707 -1.418
C27 -0.074 1.537 -2.407
H28 0.604 3.395 -5.017
H29 1.729 0.085 3.638

SMILES: C[Si](C)(C)c1ccnc(-c2ccco2)n1

atom x y z
C1 2.311 -0.198 1.284
C2 1.530 -0.081 0.143
N3 -1.186 -1.737 1.566
H4 -3.819 0.981 -2.243
C5 0.029 -1.978 0.941
C6 -1.853 -0.619 1.130
H7 3.401 2.305 -1.350
C8 -1.008 0.004 0.028
H9 -3.843 0.685 -0.472
S10 -1.884 -0.044 -1.540
C11 3.441 0.606 1.406
O12 -1.001 0.529 -2.515
C13 0.258 -0.868 -0.078
C14 1.926 0.837 -0.827
O15 -2.906 -0.212 1.550
C16 3.072 1.589 -0.608
H17 -2.884 2.043 -1.152
H18 4.063 0.530 2.289
O19 0.755 -2.903 1.183
H20 -0.794 1.048 0.255
H21 1.351 0.963 -1.735
C22 -3.255 1.035 -1.314
H23 -1.563 -2.352 2.271
H24 0.312 -1.351 -1.056
H25 2.075 -0.911 2.062
N26 3.830 1.490 0.489
O27 -2.356 -1.386 -1.706

SMILES: CS(=O)(=O)[C@H]1C(=O)NC(=O)[C@@H]1c1ccncc1

atom x y z
C1 1.132 1.228 0.309
H2 0.802 2.412 -1.375
H3 -1.857 -0.884 3.227
H4 -2.796 0.866 0.880
C5 1.528 1.862 -0.793
H6 -3.525 -0.119 3.017
O7 0.889 -1.938 0.141
H8 3.142 2.722 -1.653
O9 -0.189 1.297 0.713
C10 -2.136 0.254 1.482
O11 -0.899 -0.633 -0.323
H12 3.505 1.440 -0.681
H13 -0.147 -0.566 1.589
C14 0.034 -1.569 -0.620
C15 -0.769 0.045 0.934
H16 0.538 -2.871 -2.217
N17 2.826 1.826 -1.321
C18 -2.528 -0.276 2.635
H19 -1.185 -2.413 -2.148
H20 1.791 0.634 0.933
C21 -0.162 -2.068 -2.018
H22 0.004 -1.248 -2.713

SMILES: C=C[C@H](O/C=C/N)OC(C)=O